# Electron affinities of radicals (computed, gas phase, 298.15 K, machine-learned potential, ±0.5 kcal/mol)

radical: anion | electron affinity (kcal/mol)
- [NH]C(=O)C1CCN(F)C1: [NH-]C(=O)C1CCN(F)C1 | 73.7
- NC(=O)[C]1CCN(F)C1: NC(=O)[C-]1CCN(F)C1 | 37.6